Proton affinities (computed, isolated molecules, 298.15 K, ±2 kJ/mol):

**CS(=O)(=O)CC(=O)Nc1cccc(Br)c1**

ion formed: atom | proton affinity (kJ/mol)
CS(=O)(=O)CC(=[OH+])Nc1cccc(Br)c1: O | 862.0

**c1cnc2n[nH]cc2c1**

c1c[nH+]c2n[nH]cc2c1: N | 954.1
c1cnc2[nH+][nH]cc2c1: N | 915.0

**CCC1CCC(=O)C(C=O)C1**

CCC1CCC(=[OH+])C(C=O)C1: O | 868.9

**CS(=O)(=O)N1CC(c2ccccc2)CC1=O**

CS(=O)(=O)N1CC(c2ccccc2)CC1=[OH+]: O | 883.8

**CC(C)c1ccc2ccc(CO)cc2n1**

CC(C)c1ccc2ccc(CO)cc2[nH+]1: N | 987.6
CC(C)c1ccc2ccc(C[OH2+])cc2n1: O | 807.7

**CC(=O)CC(=O)N(C)CN(C)C**

CC(=O)CC(=O)N(C)C[NH+](C)C: N | 994.9

**C#CCC(O)CP(=O)(O)O**

C#CCC(O)CP(O)(O)=[OH+]: O | 891.2

**C1CC2SCCC2S1**

C1CC2[SH+]CCC2S1: S | 845.7

**C=CCNC(=O)OCOC(C)=O**

C=CCNC(=[OH+])OCOC(C)=O: O | 905.4

**CC(=O)Oc1ccc2c(Cl)c[nH]c2c1**

CC(=[OH+])Oc1ccc2c(Cl)c[nH]c2c1: O | 850.8
CC(=O)[OH+]c1ccc2c(Cl)c[nH]c2c1: O | 771.2